Computed geometry (gas phase, Å, at the energy minimum)

C1N[C@@H]2[C@@H]3CC[C@@H]3[C@@H]2CS1, C8H13NS:

23
C8H13NS
C 1.580 -2.188 -0.289
N 0.757 -1.326 -1.093
C -0.475 -0.989 -0.412
C -1.267 0.235 -0.886
C -0.457 1.522 -1.203
C -0.794 2.090 0.199
C -1.385 0.730 0.601
C -0.378 -0.382 1.022
C 1.044 0.001 1.371
S 2.107 -1.473 1.351
H 2.493 -2.439 -0.821
H 1.027 -3.102 -0.080
H 1.269 -0.492 -1.347
H -1.110 -1.877 -0.409
H -2.124 0.054 -1.529
H 0.606 1.368 -1.385
H -0.851 2.100 -2.035
H -1.566 2.855 0.144
H 0.030 2.476 0.798
H -2.321 0.726 1.152
H -0.764 -1.041 1.797
H 1.448 0.740 0.680
H 1.130 0.412 2.376

Rotational constants (GHz): 2.316, 0.927, 0.798

CCNC(=O)OCC(C)C, C7H15NO2:

25
C7H15NO2
C -2.796 1.717 2.506
C -1.756 0.630 2.730
N -1.464 -0.135 1.534
C -0.643 0.368 0.580
O 0.033 1.366 0.699
O -0.673 -0.417 -0.520
C 0.239 -0.036 -1.561
C 1.643 -0.555 -1.313
C 1.655 -2.072 -1.181
C 2.545 -0.095 -2.451
H -2.977 2.267 3.429
H -2.445 2.417 1.751
H -3.740 1.288 2.172
H -2.087 -0.071 3.494
H -0.821 1.071 3.066
H -2.078 -0.877 1.252
H 0.239 1.049 -1.653
H -0.178 -0.479 -2.465
H 1.995 -0.108 -0.382
H 2.662 -2.433 -0.974
H 1.315 -2.538 -2.108
H 1.001 -2.405 -0.376
H 2.562 0.991 -2.533
H 3.567 -0.438 -2.294
H 2.202 -0.504 -3.404

Rotational constants (GHz): 3.486, 0.567, 0.538

COc1ccc(CNC(=O)[C@@H](N)CCl)cc1, C11H15ClN2O2:

31
C11H15ClN2O2
C -2.792 0.696 -4.469
O -2.444 -0.282 -3.511
C -1.363 -0.018 -2.728
C -0.595 1.136 -2.811
C 0.494 1.295 -1.949
C 0.826 0.326 -1.016
C 1.989 0.506 -0.076
N 1.578 0.517 1.315
C 1.644 -0.581 2.087
O 2.142 -1.644 1.745
C 1.066 -0.413 3.498
N 0.289 0.811 3.631
C 0.333 -1.690 3.881
Cl -1.167 -1.856 2.920
C 0.041 -0.833 -0.948
C -1.040 -1.004 -1.790
H -3.053 1.642 -3.991
H -3.656 0.306 -4.996
H -1.978 0.862 -5.178
H -0.825 1.913 -3.523
H 1.087 2.198 -2.016
H 2.506 1.439 -0.298
H 2.698 -0.314 -0.179
H 1.086 1.304 1.707
H 1.934 -0.339 4.159
H -0.662 0.643 3.323
H 0.246 1.103 4.597
H 0.035 -1.674 4.925
H 0.945 -2.558 3.662
H 0.285 -1.599 -0.224
H -1.650 -1.894 -1.745

Rotational constants (GHz): 0.845, 0.229, 0.201